Calculated tautomeric equilibria (isolated molecules, 298.15 K, ±0.2 to 0.6 kcal/mol)

tautomer A: tautomer B; ΔH (A to B) (kcal/mol); ΔG (A to B) (kcal/mol)
C=C(O)CC1C=C1: CC(=O)CC1C=C1; -11.3; -12.4
CC(O)=CC1C=C1: CC(=O)CC1C=C1; -9.6; -10.3
C#CC1CC(NN)C(C(O)=CC)C1: C#CC1CC(NN)C(C(=O)CC)C1; -10.1; -10.4
C#CC1CC(=C(O)CC)C(NN)C1: C#CC1CC(NN)C(C(=O)CC)C1; -6.4; -6.8
CNC=S: CN=CS; 9.1; 8.5